Calculated geometry (isolated molecules, Å, at the energy minimum)

19
C9H7ClO2
H -3.2066 -2.2059 -0.4306
H 3.5977 0.5186 -0.4672
O -0.7316 0.5234 -2.5564
C -0.9112 0.2422 -1.3872
H 1.6308 0.3239 -1.9841
H -3.0016 -0.1109 -1.7944
H 0.9646 0.6830 2.8991
C 2.3820 0.6049 1.2971
C 1.4973 0.3895 -0.9141
C -2.3821 -1.5359 -0.2299
C -2.2608 -0.3102 -1.0308
C 1.1024 0.5913 1.8322
C 0.1982 0.3581 -0.3967
Cl 3.7421 0.7532 2.3526
C 2.5922 0.5036 -0.0743
O -2.7464 -0.2706 0.3099
C 0.0089 0.4605 0.9834
H -0.9879 0.4537 1.3941
H -1.4879 -1.9726 0.1972

Structure: O=C(c1ccc(Cl)cc1)[C@H]1CO1

12
C3H4BrN3O
O -1.3241 0.6144 1.4690
Br -3.8865 0.7414 0.5503
H 0.5882 -0.5190 -2.0453
C -0.1536 -0.1784 -0.2232
C -2.0828 0.3681 0.3978
C -0.0484 0.2598 1.0560
H 2.4827 -1.0384 -0.0983
H 0.7386 0.3602 1.7756
H 2.2119 0.5552 -0.3831
N 0.8036 -0.6888 -1.0764
N 2.1473 -0.3763 -0.7843
N -1.4768 -0.0983 -0.6381

Structure: NNc1coc(Br)n1

18
C5H6F3NO3
H 2.2025 -2.4066 -0.2612
F -1.9916 1.8334 1.5625
C 0.6081 -1.3410 -1.0149
C -0.6925 0.3546 0.2528
F -0.1261 1.1673 2.4036
H -0.4573 2.9629 -1.5779
O -0.9477 2.2607 -1.1317
C 0.2848 -0.8023 0.3659
H 1.9044 -2.5883 -1.9512
F -1.7882 -0.1951 2.2546
C -0.0447 1.5086 -0.4931
H 1.1992 -0.4695 0.8558
H -0.1485 -1.6052 0.9623
C -1.1511 0.8015 1.6269
O -0.0102 -0.9991 -2.0039
N 1.6046 -2.2603 -1.0515
O 1.1374 1.7232 -0.5035
H -1.5831 0.0552 -0.2955

Structure: NC(=O)C[C@H](C(=O)O)C(F)(F)F

36
C12H21ClOS
H -3.4490 0.2936 0.7647
C -1.7016 -2.6080 -0.0145
H 1.8610 -2.0249 -0.3736
H 3.9822 -0.6775 -0.3096
C 3.1489 1.1119 0.5525
H 0.8743 1.4770 -0.5816
O 1.9665 -0.4540 -1.7204
H 1.8396 1.3391 2.2893
C 1.8776 -0.9304 -0.3918
H -4.0190 -1.3713 0.8559
H -0.6896 -2.9717 0.1653
H -1.7119 -1.2554 1.6315
H 4.0436 1.3671 1.1215
H -3.5766 -0.6813 -0.7065
H -2.4859 1.8657 -1.6754
H 3.2574 -0.9357 1.2686
C -1.5491 1.6026 -2.1597
H -1.6842 1.6508 -3.2383
H -2.3969 -3.3038 0.4543
Cl 0.7515 -1.1124 2.0158
C 3.1352 -0.4111 0.3235
S -1.1040 -0.1098 -1.8271
C 0.6678 -0.3625 0.3644
H 1.9363 2.7660 1.2578
C -0.7871 1.1757 0.7149
H -1.3685 2.0042 0.3206
C 1.8979 1.6758 1.2535
C -1.8920 -1.2089 0.5573
H -1.8911 -2.6218 -1.0885
C 0.7272 1.1578 0.4550
H 1.0816 -0.4588 -2.1082
H -1.0300 1.0335 1.7679
C -3.3171 -0.7076 0.3518
H 3.2405 1.6019 -0.4187
C -0.8724 -0.2123 0.0004
H -0.7631 2.2966 -1.8726

Structure: CS[C@]1(C(C)C)C[C@H]2CCC[C@H](O)[C@@]21Cl

36
C12H21ClOS
H -0.4698 -2.8540 1.1517
S 1.8498 -0.4254 -1.8364
C 3.1822 0.5657 -1.1455
Cl 1.9052 -1.6857 1.1235
H -1.5574 1.3778 3.4211
H 1.9721 1.1426 1.0472
C -0.6090 -0.9817 1.5972
C -1.7238 0.0450 1.7175
C -0.5645 -2.1688 -2.0208
H 0.7499 1.0299 3.1773
C 0.3982 -0.1424 -0.7713
C -1.2151 0.1534 -2.7040
H 3.9887 0.4798 -1.8713
H -0.1568 -2.7997 -1.2341
C 0.2736 1.3326 -0.3096
C -0.7990 -0.7391 -1.5368
H -1.6262 -0.7774 -0.8313
H -2.5118 -0.4181 2.3097
H -1.4474 1.1672 -2.3781
H 0.7953 2.0723 -0.9128
O -1.1717 -2.1964 1.1484
H -1.5106 -2.6007 -2.3466
H 0.1234 -2.1937 -2.8655
H 0.5338 2.5875 2.4179
H 2.9146 1.6160 -1.0538
C 0.2837 1.5294 2.3249
H -2.1064 -0.2561 -3.1798
H -1.7253 2.1957 1.8925
C 0.5897 -0.5137 0.7552
H -0.4258 0.2114 -3.4521
C 0.8986 0.9711 1.0559
H -0.7703 1.6310 -0.2206
H -2.1557 0.2443 0.7392
H -0.1966 -1.1205 2.6040
C -1.2399 1.3499 2.3792
H 3.5242 0.1709 -0.1922

Structure: CS[C@]1(C(C)C)C[C@H]2CCC[C@@H](O)[C@]21Cl

32
C8H18N4OSi
N -0.9211 0.3148 -0.2157
H 1.0114 -1.8386 3.8202
N -0.2963 -2.8370 -0.0001
H 1.9225 2.5254 -1.5830
Si -0.2792 1.4302 -1.3695
C 0.9393 -2.3324 2.8528
H 2.0778 0.9617 -0.7770
H 0.1708 -3.1018 2.9098
H -1.3154 0.2364 -3.2728
C -1.0255 0.5867 1.2070
H -0.8141 -0.3801 3.1101
H -2.2877 2.8211 -1.8073
C -0.7746 -0.6547 2.0539
C -1.2688 3.0139 -1.4681
C 0.5798 -1.3078 1.7745
H -1.3306 3.4985 -0.4916
N 0.1854 -3.1919 -1.2382
H -1.9966 1.0125 1.4814
N 1.2609 -2.6198 -1.5102
C -0.3045 0.5529 -3.0098
H 0.0487 1.2104 -3.8054
O 1.5827 -1.7948 -0.3921
H 0.3324 -0.3322 -2.9966
H 1.4868 2.3722 0.1106
H 1.8924 -2.8142 2.6400
H -1.5609 -1.3935 1.8831
H -1.6179 -0.3401 -0.5381
H 1.3516 -0.5363 1.7347
H -0.2744 1.3393 1.4618
C 0.5775 -1.9848 0.4473
H -0.8142 3.7257 -2.1595
C 1.4618 1.8585 -0.8521

Structure: C[C@H](CCN[Si](C)(C)C)c1nnno1